Enthalpies of homolysis of N#Cc1ccc(CN)[nH]1 (calculated, gas phase, 298.15 K, ±0.5 kcal/mol):

bond	radicals formed	enthalpy of homolysis (kcal/mol)
C-C	[C]#N + NCc1cc[c][nH]1	142.1
C-H	N#Cc1[c]cc(CN)[nH]1 + hydrogen atom, [H]	120.2
C-H	N#Cc1c[c]c(CN)[nH]1 + hydrogen atom, [H]	119.9
C-C	N#Cc1cc[c][nH]1 + [CH2]N	105.9
N-H	N#Cc1ccc(C[NH])[nH]1 + hydrogen atom, [H]	100.5
N-H	N#CC1=CC=C(CN)[N]1 + hydrogen atom, [H]	95.1
C-H	N#Cc1ccc([CH]N)[nH]1 + hydrogen atom, [H]	82.2
C-N	[CH2]c1ccc(C#N)[nH]1 + amino radical, [NH2]	72.7